# Bond lengths and angles of Cc1ccc(N(C)C)c2c1CCCS2 (computed, isolated molecules, atoms numbered as in the SMILES, hydrogens last)

{"bond": "C1-C2", "length_angstrom": 1.504}
{"bond": "C2:C3", "length_angstrom": 1.387}
{"bond": "C3:C4", "length_angstrom": 1.391}
{"bond": "C4:C5", "length_angstrom": 1.387}
{"bond": "C5-N6", "length_angstrom": 1.420}
{"bond": "N6-C7", "length_angstrom": 1.450}
{"bond": "N6-C8", "length_angstrom": 1.459}
{"bond": "C5:C9", "length_angstrom": 1.412}
{"bond": "C9:C10", "length_angstrom": 1.400}
{"bond": "C10-C11", "length_angstrom": 1.511}
{"bond": "C11-C12", "length_angstrom": 1.519}
{"bond": "C12-C13", "length_angstrom": 1.515}
{"bond": "C13-S14", "length_angstrom": 1.804}
{"bond": "C10:C2", "length_angstrom": 1.408}
{"bond": "S14-C9", "length_angstrom": 1.766}

{"angle": "C1-C2-C3", "value_degrees": 119.6}
{"angle": "C1-C2-C10", "value_degrees": 120.8}
{"angle": "C3-C2-C10", "value_degrees": 119.7}
{"angle": "C2-C3-C4", "value_degrees": 121.0}
{"angle": "C3-C4-C5", "value_degrees": 120.3}
{"angle": "C4-C5-N6", "value_degrees": 122.9}
{"angle": "C4-C5-C9", "value_degrees": 119.2}
{"angle": "N6-C5-C9", "value_degrees": 117.9}
{"angle": "C5-N6-C7", "value_degrees": 115.3}
{"angle": "C5-N6-C8", "value_degrees": 113.0}
{"angle": "C7-N6-C8", "value_degrees": 110.5}
{"angle": "C5-C9-C10", "value_degrees": 120.5}
{"angle": "C5-C9-S14", "value_degrees": 114.7}
{"angle": "C10-C9-S14", "value_degrees": 124.8}